A distorted molecule: computed positions (Å), relaxed positions (Å), forces (meV/Å, ±9) and work on the way back, half of force times distance (meV); atoms in the order of the SMILES, hydrogens last

## C=C(C)CC(=O)/C=C(/O)c1ccc(OC)cc1

atom x y z x0 y0 z0 Fx Fy Fz work
C1 0.286 -3.007 -3.973 0.240 -3.042 -3.999 569 -6226 -1181 111
C2 -0.123 -1.924 -3.532 -0.135 -1.829 -3.587 -2344 7774 1579 340
C3 0.552 -0.677 -3.954 0.594 -0.582 -3.987 1990 3178 -1454 217
C4 -1.338 -1.572 -2.672 -1.322 -1.633 -2.682 1533 -4237 995 137
C5 -0.907 -1.038 -1.291 -0.928 -0.984 -1.360 -1686 -7 -4342 167
O6 -1.287 0.072 -1.143 -1.353 0.120 -1.063 -985 3919 2084 210
C7 -0.097 -1.802 -0.489 -0.008 -1.785 -0.547 2267 -3266 366 63
C8 0.603 -1.442 0.584 0.639 -1.391 0.569 -217 1585 311 34
O9 1.554 -2.236 1.038 1.578 -2.247 1.059 1112 -666 1286 31
C10 0.474 -0.173 1.302 0.492 -0.137 1.327 -305 396 741 14
C11 -0.758 0.253 1.730 -0.752 0.335 1.730 5006 6593 3026 285
C12 -0.853 1.574 2.487 -0.865 1.489 2.496 2210 -5264 -2619 199
C13 0.327 2.182 2.834 0.282 2.195 2.855 -889 2284 892 44
O14 0.322 3.360 3.549 0.281 3.336 3.585 223 239 794 7
C15 -0.897 3.870 4.072 -0.977 3.842 3.993 -3082 -2766 -4079 323
C16 1.601 1.780 2.434 1.537 1.732 2.456 -4084 -3912 -1880 204
C17 1.595 0.579 1.679 1.638 0.574 1.708 3559 867 320 79
H18 -0.263 -3.879 -3.697 -0.302 -3.928 -3.700 -152 -861 61 24
H19 1.097 -3.155 -4.630 1.094 -3.174 -4.649 828 147 -487 2
H20 -0.117 0.110 -4.536 -0.076 0.102 -4.510 1019 -1825 1132 43
H21 0.976 -0.046 -3.095 0.962 -0.049 -3.108 -682 -1007 -918 12
H22 1.466 -0.883 -4.642 1.438 -0.808 -4.634 -1540 278 1066 36
H23 -2.067 -0.977 -3.160 -2.055 -0.975 -3.148 -224 912 -227 -2
H24 -1.788 -2.556 -2.458 -1.791 -2.597 -2.475 -340 119 -92 -1
H25 0.290 -2.734 -0.933 0.254 -2.762 -0.932 -611 260 280 7
H26 1.817 -1.891 1.918 1.862 -1.923 1.917 -43 -423 -821 6
H27 -1.568 -0.173 1.454 -1.643 -0.200 1.441 -5367 -2933 -1628 251
H28 -1.818 1.793 2.736 -1.845 1.827 2.796 -1986 1192 884 74
H29 -1.622 4.085 3.131 -1.603 4.078 3.131 1527 -34 1890 15
H30 -1.528 3.098 4.596 -1.496 3.131 4.637 1083 658 94 30
H31 -0.777 4.753 4.594 -0.767 4.748 4.549 731 1444 1098 -25
H32 2.406 2.311 2.719 2.413 2.299 2.736 2680 1472 690 6
H33 2.659 0.263 1.387 2.614 0.234 1.387 -1801 108 138 39

Sum of the work: 2982 meV. Energy above the relaxed shape: 2969 meV